## Bond lengths and angles, calculated (isolated molecules, atoms numbered as in the SMILES, hydrogens last)

### CC(=O)c1nc(C(F)(F)F)c[nH]1

bond: length (Å)
C1-C2: 1.496
C2=O3: 1.216
C2-C4: 1.476
C4:N5: 1.317
N5:C6: 1.364
C6-C7: 1.487
C7-F8: 1.340
C7-F9: 1.334
C7-F10: 1.334
C6:C11: 1.373
C11:N12: 1.360
N12:C4: 1.359

angle: value (degrees)
C1-C2-O3: 124.2
C1-C2-C4: 117.1
O3-C2-C4: 118.6
C2-C4-N5: 127.5
C2-C4-N12: 120.8
N5-C4-N12: 111.8
C4-N5-C6: 104.6
N5-C6-C7: 121.5
N5-C6-C11: 111.3
C7-C6-C11: 127.2
C6-C7-F8: 110.2
C6-C7-F9: 112.1
C6-C7-F10: 112.1
F8-C7-F9: 107.5

### C1C[C@@H]2C[C@H](N[C@H]3CC[C@H]4OCC[C@H]34)SC[C@@H]2O1

bond: length (Å)
C1-C2: 1.523
C2-C3: 1.541
C3-C4: 1.520
C4-C5: 1.523
C5-N6: 1.441
N6-C7: 1.456
C7-C8: 1.561
C8-C9: 1.558
C9-C10: 1.510
C10-O11: 1.409
O11-C12: 1.443
C12-C13: 1.556
C13-C14: 1.519
C5-S15: 1.860
S15-C16: 1.806
C16-C17: 1.512
C17-O18: 1.422
O18-C1: 1.419
C17-C3: 1.549
C14-C7: 1.518
C14-C10: 1.509

angle: value (degrees)
C2-C1-O18: 104.4
C1-C2-C3: 103.3
C2-C3-C4: 112.3
C2-C3-C17: 103.1
C4-C3-C17: 112.6
C3-C4-C5: 114.4
C4-C5-N6: 109.4
C4-C5-S15: 111.1
N6-C5-S15: 114.9
C5-N6-C7: 114.9
N6-C7-C8: 110.7
N6-C7-C14: 114.1
C8-C7-C14: 102.0
C7-C8-C9: 107.4

### CCCC(=O)CF

bond: length (Å)
C1-C2: 1.521
C2-C3: 1.517
C3-C4: 1.503
C4=O5: 1.210
C4-C6: 1.517
C6-F7: 1.382

angle: value (degrees)
C1-C2-C3: 111.7
C2-C3-C4: 113.3
C3-C4-O5: 124.0
C3-C4-C6: 118.1
O5-C4-C6: 117.9
C4-C6-F7: 112.1

### COC(=O)[C@@H](Br)CCC(F)(F)F

bond: length (Å)
C1-O2: 1.434
O2-C3: 1.332
C3=O4: 1.205
C3-C5: 1.512
C5-Br6: 1.953
C5-C7: 1.517
C7-C8: 1.528
C8-C9: 1.503
C9-F10: 1.340
C9-F11: 1.345
C9-F12: 1.336

angle: value (degrees)
C1-O2-C3: 114.5
O2-C3-O4: 124.6
O2-C3-C5: 111.2
O4-C3-C5: 124.1
C3-C5-Br6: 106.2
C3-C5-C7: 113.0
Br6-C5-C7: 108.9
C5-C7-C8: 114.6
C7-C8-C9: 114.5
C8-C9-F10: 112.2
C8-C9-F11: 112.0
C8-C9-F12: 111.4
F10-C9-F11: 106.8
F10-C9-F12: 107.3